## Computed reaction energies (isolated molecules, 298.15 K, machine-learned potential, ±0.03 eV)

{"reaction": "C=CN(C)C(=O)CC#CC + O -> CC#CCC(=O)N(C)CCO", "heat_of_reaction_ev": -0.258}
{"reaction": "C#CCC(=O)N(C)CO + CC -> CC#CCC(=O)N(C)CO + C", "heat_of_reaction_ev": -0.312}